**Calculated conformers (gas phase, atoms numbered as in the SMILES, hydrogens last, ±0.1 kcal/mol)**

CC(=O)C[C@@H](O)[C@H](O)Cc1cccs1

conformer	shape	energy above the lowest (kcal/mol)
1	C1-C2-C4-C5 -157°; C2-C4-C5-O6 -61°; C4-C5-O6-H21 51°; C4-C5-C7-O8 -180°; C5-C7-O8-H23 41°; hydrogen bond O6-H···O3 1.98 Å; hydrogen bond O8-H···O6 2.16 Å	0.00
2	C1-C2-C4-C5 172°; C2-C4-C5-O6 59°; C4-C5-O6-H21 -59°; C4-C5-C7-O8 -63°; C5-C7-O8-H23 -48°; hydrogen bond O6-H···O3 2.01 Å; hydrogen bond O8-H···O6 2.23 Å	0.28
3	C1-C2-C4-C5 152°; C2-C4-C5-O6 -62°; C4-C5-O6-H21 103°; C4-C5-C7-O8 -88°; C5-C7-O8-H23 63°; hydrogen bond O6-H···O8 2.04 Å; hydrogen bond O8-H···O3 1.80 Å	1.21
4	C1-C2-C4-C5 166°; C2-C4-C5-O6 65°; C4-C5-O6-H21 -62°; C4-C5-C7-O8 61°; C5-C7-O8-H23 177°; hydrogen bond O6-H···O3 2.07 Å	1.47
5	C1-C2-C4-C5 176°; C2-C4-C5-O6 166°; C4-C5-O6-H21 -165°; C4-C5-C7-O8 -74°; C5-C7-O8-H23 -36°; hydrogen bond O8-H···O6 2.11 Å	1.65

CC(=O)C[C@@H](O)[C@@H](O)Oc1ccccc1

conformer	shape	energy above the lowest (kcal/mol)
1	C1-C2-C4-C5 -134°; C2-C4-C5-O6 -52°; C4-C5-O6-H22 33°; C4-C5-C7-O8 -171°; C5-C7-O8-H24 39°; hydrogen bond O6-H···O3 1.87 Å; hydrogen bond O8-H···O6 2.10 Å	0.00
2	C1-C2-C4-C5 -171°; C2-C4-C5-O6 155°; C4-C5-O6-H22 175°; C4-C5-C7-O8 54°; C5-C7-O8-H24 31°; hydrogen bond O8-H···O3 1.98 Å	1.62
3	C1-C2-C4-C5 51°; C2-C4-C5-O6 53°; C4-C5-O6-H22 58°; C4-C5-C7-O8 179°; C5-C7-O8-H24 43°; hydrogen bond O8-H···O6 2.25 Å	3.35
4	C1-C2-C4-C5 158°; C2-C4-C5-O6 -60°; C4-C5-O6-H22 98°; C4-C5-C7-O8 -84°; C5-C7-O8-H24 55°; hydrogen bond O6-H···O8 2.14 Å; hydrogen bond O8-H···O3 1.76 Å	4.15

CC(=O)C[C@@H](O)[C@H](O)[Si](C)(C)C

conformer	shape	energy above the lowest (kcal/mol)
1	C1-C2-C4-C5 164°; C2-C4-C5-O6 58°; C4-C5-O6-H19 -54°; C4-C5-C7-O8 -56°; C5-C7-O8-H21 -60°; hydrogen bond O6-H···O3 1.96 Å	0.00
2	C1-C2-C4-C5 -132°; C2-C4-C5-O6 -55°; C4-C5-O6-H19 29°; C4-C5-C7-O8 -48°; C5-C7-O8-H21 -73°; hydrogen bond O6-H···O3 1.87 Å	0.72
3	C1-C2-C4-C5 -159°; C2-C4-C5-O6 -61°; C4-C5-O6-H19 53°; C4-C5-C7-O8 -178°; C5-C7-O8-H21 40°; hydrogen bond O6-H···O3 2.01 Å; hydrogen bond O8-H···O6 2.16 Å	1.19
4	C1-C2-C4-C5 152°; C2-C4-C5-O6 -63°; C4-C5-O6-H19 106°; C4-C5-C7-O8 -87°; C5-C7-O8-H21 64°; hydrogen bond O6-H···O8 2.03 Å; hydrogen bond O8-H···O3 1.81 Å	1.45
5	C1-C2-C4-C5 126°; C2-C4-C5-O6 -55°; C4-C5-O6-H19 103°; C4-C5-C7-O8 -83°; C5-C7-O8-H21 67°; hydrogen bond O6-H···O8 2.07 Å; hydrogen bond O8-H···O3 1.84 Å	1.59